# Calculated bond dissociation enthalpies (gas phase, 298.15 K, ±0.6 kcal/mol)

## CN(C)c1cc2ccc(C(C)(C)C)cc2o1

bond	radicals formed	bond dissociation enthalpy (kcal/mol)
C-N	[CH3] + C[N]c1cc2ccc(C(C)(C)C)cc2o1	61.7
C-C	C[C](C)c1ccc2cc(N(C)C)oc2c1 + [CH3]	75.0
C-H	[CH2]N(C)c1cc2ccc(C(C)(C)C)cc2o1 + [H]	92.2
C-C	CN(C)c1cc2cc[c]cc2o1 + C[C](C)C	98.5
C-H	[CH2]C(C)(C)c1ccc2cc(N(C)C)oc2c1 + [H]	102.1
C-N	C[N]C + CC(C)(C)c1ccc2c[c]oc2c1	105.9
C-H	CN(C)c1cc2c[c]c(C(C)(C)C)cc2o1 + [H]	111.6
C-H	CN(C)c1cc2[c]cc(C(C)(C)C)cc2o1 + [H]	113.0
C-H	CN(C)c1cc2ccc(C(C)(C)C)[c]c2o1 + [H]	113.5
C-H	CN(C)c1[c]c2ccc(C(C)(C)C)cc2o1 + [H]	120.4

## CC(CC1CC1)CC(C)(C)C

bond	radicals formed	bond dissociation enthalpy (kcal/mol)
C-C	C[CH]CC(C)(C)C + [CH2]C1CC1	82.7
C-C	[CH2]C(C)CC1CC1 + C[C](C)C	84.4
C-C	C[C](C)CC(C)CC1CC1 + [CH3]	84.9
C-C	C[CH]CC1CC1 + [CH2]C(C)(C)C	85.7
C-C	[CH3] + CC(C)(C)C[CH]CC1CC1	85.9
C-H	C[C](CC1CC1)CC(C)(C)C + [H]	95.2
C-H	CC([CH]C1CC1)CC(C)(C)C + [H]	96.4
C-H	CC([CH]C(C)(C)C)CC1CC1 + [H]	97.1
C-C	[CH2]C(C)CC(C)(C)C + [CH]1CC1	98.2
C-H	[CH2]C(CC1CC1)CC(C)(C)C + [H]	101.2
C-H	[CH2]C(C)(C)CC(C)CC1CC1 + [H]	101.9
C-H	CC(C[C]1CC1)CC(C)(C)C + [H]	105.6
C-H	CC(CC1[CH]C1)CC(C)(C)C + [H]	108.6

## CC(C)(C)C1CC(N)C(=O)O1

bond	radicals formed	bond dissociation enthalpy (kcal/mol)
C-H	CC(C)(C)C1C[C](N)C(=O)O1 + [H]	80.9
C-N	CC(C)(C)C1C[CH]C(=O)O1 + [NH2]	81.6
C-C	C[C](C)C + NC1C[CH]OC1=O	87.3
C-C	[CH3] + C[C](C)C1CC(N)C(=O)O1	87.9
C-H	CC(C)(C)[C]1CC(N)C(=O)O1 + [H]	96.3
C-H	CC(C)(C)C1[CH]C(N)C(=O)O1 + [H]	99.4
N-H	CC(C)(C)C1CC([NH])C(=O)O1 + [H]	100.6
C-H	[CH2]C(C)(C)C1CC(N)C(=O)O1 + [H]	101.8

## O=Cc1nccc(-c2ccccc2)n1

bond	radicals formed	bond dissociation enthalpy (kcal/mol)
C-C	[CH]=O + [c]1nccc(-c2ccccc2)n1	91.4
C-H	O=[C]c1nccc(-c2ccccc2)n1 + [H]	91.6
C-H	O=Cc1n[c]cc(-c2ccccc2)n1 + [H]	107.5
C-H	O=Cc1nccc(-c2[c]cccc2)n1 + [H]	111.4
C-H	O=Cc1nccc(-c2c[c]ccc2)n1 + [H]	112.9
C-H	O=Cc1nc[c]c(-c2ccccc2)n1 + [H]	113.0
C-H	O=Cc1nccc(-c2cc[c]cc2)n1 + [H]	113.0
C-C	O=Cc1n[c]ccn1 + [c]1ccccc1	115.0